Reaction enthalpies from bond strengths (computed, isolated molecules, 298.15 K, bond dissociation enthalpies in kJ/mol, from a machine-learned potential, ±2 kJ/mol):

NCCNC(=O)CO[N+](=O)[O-] + Br → NCCBr + NC(=O)CO[N+](=O)[O-]: ΔH 7.6 kJ/mol
  broken: C-N in NCCNC(=O)CO[N+](=O)[O-] 421.6, Br-H in Br 364.7
  formed: C-Br in NCCBr 302.4, N-H in NC(=O)CO[N+](=O)[O-] 476.3